# Calculated geometry and vibrations (isolated molecules, Å, at the energy minimum)

## C[Si](C)(C)[C@H]1CC[C@H](c2ccc(F)cc2)CC1, C15H23FSi

40
C15H23FSi
C -0.6136 2.4682 -3.0907
Si 0.8567 1.3360 -2.8487
C 0.9546 0.1323 -4.2771
C 2.4224 2.3580 -2.7921
C 0.6720 0.3799 -1.2363
C 0.6607 1.2962 -0.0066
C 0.5283 0.5083 1.2937
C -0.7218 -0.3750 1.2888
C -0.8827 -1.1366 2.5801
C -1.9951 -0.9338 3.3948
C -2.1595 -1.6300 4.5892
C -1.1867 -2.5375 4.9586
F -1.3320 -3.2177 6.1099
C -0.0660 -2.7707 4.1819
C 0.0761 -2.0650 2.9937
C -0.7009 -1.3049 0.0730
C -0.5709 -0.5189 -1.2284
H -1.5458 1.9050 -3.1548
H -0.7087 3.1806 -2.2699
H -0.5100 3.0409 -4.0139
H 1.7812 -0.5682 -4.1462
H 1.1132 0.6603 -5.2189
H 0.0369 -0.4490 -4.3752
H 2.5780 2.8811 -3.7369
H 2.3829 3.1089 -2.0020
H 3.2972 1.7305 -2.6128
H 1.5546 -0.2720 -1.1572
H 1.5667 1.9052 0.0252
H -0.1820 1.9925 -0.0832
H 1.4112 -0.1258 1.4217
H 0.4964 1.1842 2.1508
H -1.5917 0.2839 1.1855
H -2.7499 -0.2195 3.0921
H -3.0201 -1.4772 5.2231
H 0.6714 -3.4894 4.5071
H 0.9505 -2.2442 2.3822
H 0.1462 -1.9917 0.1643
H -1.6058 -1.9161 0.0638
H -0.5486 -1.2106 -2.0731
H -1.4653 0.1018 -1.3552

Harmonic vibrations (cm^-1): 22, 34, 35, 60, 110, 111, 148, 151, 162, 174, 183, 186, 212, 215, 231, 254, 289, 292, 379, 403, 413, 422, 423, 457, 481, 544, 565, 626, 645, 675, 692, 698, 712, 735, 762, 764, 796, 799, 829, 833, 847, 859, 860, 867, 891, 906, 917, 951, 974, 975, 1017, 1034, 1046, 1073, 1090, 1113, 1114, 1152, 1177, 1195, 1235, 1244, 1261, 1265, 1286, 1287, 1294, 1304, 1308, 1313, 1324, 1335, 1358, 1370, 1376, 1384, 1399, 1451, 1459, 1461, 1462, 1471, 1472, 1478, 1483, 1487, 1492, 1500, 1551, 1642, 1658, 2967, 3001, 3003, 3007, 3016, 3021, 3025, 3026, 3026, 3062, 3064, 3068, 3072, 3106, 3107, 3108, 3109, 3110, 3111, 3176, 3180, 3213, 3213
Zero-point energy: 901.9 kJ/mol
Entropy at 298.15 K (vibrations below 60 cm^-1 counted as 60): 583.1 J/(mol K)
Rotational constants (GHz): 1.387, 0.143, 0.142

## Cc1ccc([C@H]2CC[C@@H](B(O)O)CC2)cc1, C13H19BO2

35
C13H19BO2
C 2.2399 -3.8372 -2.9866
C 1.4690 -2.9169 -2.0830
C 0.2421 -3.2963 -1.5456
C -0.4854 -2.4274 -0.7380
C -0.0108 -1.1527 -0.4385
C -0.8099 -0.2108 0.4253
C -0.0631 0.1836 1.7027
C -0.8960 1.1206 2.5712
C -1.3040 2.3797 1.7967
B -0.0821 3.3520 1.5385
O 0.0113 4.1978 0.4658
O 0.9276 3.3995 2.4526
C -2.0613 1.9789 0.5258
C -1.2320 1.0424 -0.3483
C 1.2240 -0.7761 -0.9713
C 1.9492 -1.6428 -1.7782
H 1.9883 -3.6548 -4.0322
H 3.3127 -3.6891 -2.8755
H 2.0143 -4.8796 -2.7692
H -0.1510 -4.2822 -1.7597
H -1.4369 -2.7470 -0.3316
H -1.7241 -0.7351 0.7258
H 0.8750 0.6789 1.4331
H 0.2069 -0.7156 2.2592
H -0.3350 1.3959 3.4635
H -1.7956 0.5924 2.9016
H -1.9883 2.9574 2.4323
H -0.7193 4.1071 -0.1460
H 1.5839 4.0595 2.2189
H -2.9894 1.4711 0.8050
H -2.3697 2.8584 -0.0489
H -0.3324 1.5606 -0.6963
H -1.7912 0.7502 -1.2389
H 1.6284 0.2041 -0.7532
H 2.9051 -1.3267 -2.1769

Harmonic vibrations (cm^-1): 18, 31, 34, 41, 72, 123, 153, 190, 226, 268, 273, 342, 364, 366, 396, 414, 432, 465, 486, 493, 534, 538, 566, 624, 651, 653, 733, 756, 796, 806, 827, 828, 851, 871, 917, 923, 955, 962, 982, 1006, 1009, 1025, 1033, 1040, 1051, 1064, 1080, 1085, 1108, 1130, 1160, 1195, 1203, 1204, 1236, 1245, 1264, 1300, 1303, 1316, 1333, 1335, 1355, 1361, 1375, 1382, 1399, 1404, 1417, 1430, 1447, 1487, 1494, 1497, 1499, 1502, 1512, 1555, 1621, 1666, 2987, 3002, 3006, 3015, 3019, 3026, 3038, 3042, 3073, 3077, 3094, 3104, 3126, 3162, 3163, 3178, 3181, 3852, 3885
Zero-point energy: 796.2 kJ/mol
Entropy at 298.15 K (vibrations below 60 cm^-1 counted as 60): 521.4 J/(mol K)
Rotational constants (GHz): 1.204, 0.243, 0.230

## Cc1ccc([C@H]2CC[C@H](B(O)O)CC2)cc1, C13H19BO2

35
C13H19BO2
C 1.9032 3.7775 3.7282
C 1.2827 2.8195 2.7507
C -0.0830 2.8467 2.4839
C -0.6499 1.9736 1.5598
C 0.1276 1.0433 0.8750
C -0.4982 0.0854 -0.1066
C 0.0955 0.2134 -1.5114
C -0.5719 -0.7458 -2.4904
C -0.4826 -2.2030 -2.0117
B -1.1266 -3.1878 -3.0639
O -0.7078 -3.1214 -4.3591
O -2.0908 -4.1108 -2.7613
C -1.0610 -2.3276 -0.6002
C -0.3956 -1.3640 0.3769
C 1.4979 1.0149 1.1455
C 2.0634 1.8873 2.0659
H 1.1644 4.1446 4.4382
H 2.7073 3.3024 4.2880
H 2.3261 4.6411 3.2135
H -0.7133 3.5559 3.0053
H -1.7156 2.0138 1.3710
H -1.5635 0.3354 -0.1747
H -0.0030 1.2441 -1.8573
H 1.1668 -0.0062 -1.4688
H -0.1227 -0.6539 -3.4792
H -1.6266 -0.4680 -2.5978
H 0.5857 -2.4558 -1.9593
H -1.1630 -3.7602 -4.9120
H -2.3375 -4.0969 -1.8363
H -0.9517 -3.3508 -0.2281
H -2.1359 -2.1095 -0.6287
H 0.6610 -1.6296 0.4800
H -0.8422 -1.4510 1.3693
H 2.1329 0.3017 0.6356
H 3.1278 1.8415 2.2600

Harmonic vibrations (cm^-1): 13, 26, 35, 41, 63, 134, 135, 196, 210, 234, 246, 328, 359, 368, 378, 414, 434, 456, 471, 507, 538, 541, 574, 588, 651, 653, 733, 762, 798, 802, 829, 842, 851, 883, 909, 920, 956, 978, 983, 1005, 1009, 1033, 1036, 1040, 1052, 1065, 1075, 1107, 1120, 1131, 1157, 1201, 1204, 1236, 1243, 1246, 1265, 1300, 1309, 1312, 1336, 1336, 1358, 1368, 1374, 1377, 1398, 1401, 1417, 1432, 1446, 1484, 1491, 1494, 1496, 1502, 1504, 1555, 1621, 1665, 2978, 2990, 3000, 3007, 3018, 3023, 3038, 3041, 3072, 3075, 3088, 3104, 3126, 3162, 3164, 3179, 3182, 3854, 3880
Zero-point energy: 795.6 kJ/mol
Entropy at 298.15 K (vibrations below 60 cm^-1 counted as 60): 525.5 J/(mol K)
Rotational constants (GHz): 1.956, 0.188, 0.184

## Cc1ccc([C@H]2CC[C@H](F)CC2)cc1, C13H17F

31
C13H17F
C -2.3358 3.6404 2.3937
C -1.5279 2.5829 1.6964
C -0.1553 2.4737 1.9031
C 0.5855 1.4762 1.2777
C -0.0192 0.5557 0.4251
C 0.7927 -0.5205 -0.2490
C 0.3515 -1.9246 0.1750
C 1.2082 -2.9997 -0.4881
C 1.1657 -2.8534 -1.9918
F 1.9996 -3.8124 -2.5674
C 1.6117 -1.4791 -2.4362
C 0.7537 -0.4036 -1.7757
C -1.3952 0.6677 0.2156
C -2.1343 1.6643 0.8394
H -1.7341 4.5257 2.5920
H -2.7112 3.2750 3.3503
H -3.1942 3.9381 1.7942
H 0.3430 3.1776 2.5575
H 1.6526 1.4153 1.4525
H 1.8345 -0.3927 0.0651
H 0.4037 -2.0175 1.2602
H -0.6971 -2.0664 -0.1021
H 0.8704 -3.9968 -0.2062
H 2.2476 -2.9000 -0.1656
H 0.1572 -3.0596 -2.3617
H 1.5584 -1.4096 -3.5226
H 2.6580 -1.3512 -2.1480
H 1.0905 0.5877 -2.0801
H -0.2821 -0.5005 -2.1140
H -1.8993 -0.0264 -0.4450
H -3.1991 1.7338 0.6558

Harmonic vibrations (cm^-1): 8, 35, 60, 68, 173, 182, 223, 237, 282, 328, 356, 371, 413, 447, 464, 468, 511, 543, 594, 651, 733, 775, 800, 812, 829, 851, 862, 914, 916, 959, 983, 988, 989, 1008, 1040, 1042, 1065, 1071, 1082, 1122, 1125, 1148, 1179, 1204, 1227, 1239, 1243, 1266, 1284, 1306, 1326, 1335, 1340, 1347, 1357, 1376, 1400, 1410, 1413, 1418, 1448, 1488, 1494, 1497, 1498, 1502, 1512, 1556, 1622, 1666, 3007, 3026, 3030, 3032, 3038, 3038, 3044, 3084, 3088, 3096, 3100, 3105, 3126, 3163, 3164, 3179, 3182
Zero-point energy: 711.7 kJ/mol
Entropy at 298.15 K (vibrations below 60 cm^-1 counted as 60): 473.4 J/(mol K)
Rotational constants (GHz): 2.419, 0.274, 0.273

## Cc1ccc([C@H]2CC[C@H](S(C)(=O)=O)CC2)cc1, C14H20O2S

37
C14H20O2S
C 0.0871 5.6130 -1.9151
C 0.0919 4.2464 -1.2906
C 0.1708 4.0864 0.0904
C 0.2031 2.8191 0.6639
C 0.1564 1.6708 -0.1231
C 0.1801 0.3016 0.5074
C -1.1076 -0.4766 0.2275
C -1.0949 -1.8483 0.8974
C 0.1246 -2.6469 0.4504
S 0.2321 -4.2306 1.2701
C -1.2366 -5.0894 0.7864
O 0.1674 -4.0142 2.6883
O 1.3463 -4.9390 0.7065
C 1.4213 -1.8885 0.7332
C 1.3908 -0.5204 0.0600
C 0.0770 1.8316 -1.5078
C 0.0441 3.0969 -2.0796
H 1.1026 5.9374 -2.1459
H -0.3506 6.3497 -1.2439
H -0.4797 5.6177 -2.8444
H 0.2031 4.9615 0.7268
H 0.2614 2.7215 1.7408
H 0.2553 0.4380 1.5919
H -1.2225 -0.5992 -0.8537
H -1.9688 0.0965 0.5733
H -1.0554 -1.7351 1.9830
H -2.0166 -2.3806 0.6578
H 0.0631 -2.8851 -0.6158
H -2.1071 -4.6105 1.2226
H -1.2948 -5.1232 -0.2982
H -1.1200 -6.0944 1.1853
H 1.5229 -1.7660 1.8144
H 2.2736 -2.4715 0.3877
H 1.3582 -0.6473 -1.0263
H 2.3094 0.0224 0.2865
H 0.0356 0.9620 -2.1516
H -0.0238 3.1944 -3.1559

Harmonic vibrations (cm^-1): 21, 31, 37, 47, 67, 127, 139, 179, 196, 210, 226, 233, 292, 305, 336, 360, 366, 382, 414, 451, 462, 474, 507, 538, 543, 577, 651, 733, 750, 775, 793, 803, 828, 833, 852, 876, 914, 917, 958, 964, 971, 983, 995, 1008, 1022, 1040, 1050, 1065, 1076, 1115, 1118, 1135, 1164, 1179, 1203, 1216, 1241, 1242, 1250, 1270, 1309, 1313, 1317, 1336, 1337, 1350, 1357, 1371, 1376, 1380, 1394, 1403, 1418, 1447, 1461, 1467, 1487, 1495, 1497, 1498, 1502, 1510, 1555, 1622, 1666, 3009, 3023, 3029, 3037, 3039, 3041, 3047, 3064, 3081, 3085, 3094, 3105, 3110, 3127, 3163, 3164, 3166, 3180, 3181, 3182
Zero-point energy: 833.3 kJ/mol
Entropy at 298.15 K (vibrations below 60 cm^-1 counted as 60): 549.3 J/(mol K)
Rotational constants (GHz): 1.602, 0.151, 0.151

## Cc1ccc([C@H]2CC[C@@H]([N+](=O)[O-])CC2)cc1, C13H17NO2

33
C13H17NO2
C -0.8370 4.8430 -1.5558
C -0.4317 3.4602 -1.1305
C 0.9075 3.0847 -1.0799
C 1.2783 1.8102 -0.6611
C 0.3234 0.8710 -0.2815
C 0.7321 -0.5115 0.1579
C 0.2899 -0.8108 1.5928
C 0.7079 -2.2096 2.0374
C 0.2648 -3.2909 1.0688
N -1.2408 -3.5006 1.1282
O -1.7304 -4.2089 0.2627
O -1.8683 -2.9851 2.0395
C 0.6664 -2.9792 -0.3652
C 0.2007 -1.5916 -0.7891
C -1.0209 1.2470 -0.3343
C -1.3897 2.5183 -0.7523
H -0.0610 5.3105 -2.1589
H -1.0130 5.4802 -0.6883
H -1.7561 4.8206 -2.1389
H 1.6711 3.7934 -1.3741
H 2.3270 1.5416 -0.6335
H 1.8269 -0.5561 0.1268
H 0.7164 -0.0700 2.2701
H -0.7948 -0.7177 1.6653
H 0.3345 -2.4240 3.0361
H 1.7989 -2.2680 2.0762
H 0.6525 -4.2653 1.3658
H 1.7573 -3.0262 -0.4037
H 0.2794 -3.7469 -1.0303
H 0.5315 -1.3855 -1.8075
H -0.8927 -1.5577 -0.8031
H -1.7913 0.5413 -0.0507
H -2.4387 2.7835 -0.7892

Harmonic vibrations (cm^-1): 13, 16, 34, 46, 72, 136, 178, 194, 232, 281, 338, 354, 366, 384, 413, 416, 468, 508, 538, 551, 574, 611, 651, 733, 752, 789, 798, 828, 840, 852, 853, 887, 925, 932, 942, 963, 984, 1007, 1020, 1040, 1058, 1065, 1091, 1106, 1117, 1136, 1191, 1204, 1217, 1220, 1240, 1255, 1293, 1310, 1333, 1335, 1343, 1360, 1372, 1375, 1382, 1395, 1403, 1410, 1418, 1448, 1475, 1490, 1493, 1496, 1502, 1506, 1556, 1602, 1622, 1666, 3001, 3031, 3039, 3039, 3048, 3051, 3086, 3088, 3098, 3105, 3117, 3126, 3127, 3163, 3165, 3180, 3183
Zero-point energy: 739.6 kJ/mol
Entropy at 298.15 K (vibrations below 60 cm^-1 counted as 60): 507.2 J/(mol K)
Rotational constants (GHz): 1.346, 0.246, 0.234